**Conformers, calculated (isolated molecules, atoms numbered as in the SMILES, hydrogens last, ±0.1 kcal/mol)**

OCCc1ccnc2c1[C@@H](NC[C@@H]1O[C@@H](S)CC[C@@H]1NO)CC2

conformer	shape	energy above the lowest (kcal/mol)
1	H24-O1-C2-C3 -35°; O1-C2-C3-C4 80°; C2-C3-C4-C5 86°; C9-C10-N11-C12 -177°; C10-N11-C12-C13 162°; C12 on C13 equatorial; S16 on C15 axial; N20 on C19 axial; hydrogen bond O1-H···N11 1.83 Å	0.00
2	H24-O1-C2-C3 -61°; O1-C2-C3-C4 58°; C2-C3-C4-C5 49°; C9-C10-N11-C12 -163°; C10-N11-C12-C13 180°; C12 on C13 axial; S16 on C15 equatorial; N20 on C19 equatorial; hydrogen bond O21-H···O1 1.88 Å	3.90
3	H24-O1-C2-C3 -64°; O1-C2-C3-C4 -175°; C2-C3-C4-C5 -8°; C9-C10-N11-C12 45°; C10-N11-C12-C13 178°; C12 on C13 equatorial; S16 on C15 axial; N20 on C19 axial; hydrogen bond O21-H···N11 1.91 Å	8.50
4	H24-O1-C2-C3 -7°; O1-C2-C3-C4 68°; C2-C3-C4-C5 77°; C9-C10-N11-C12 -171°; C10-N11-C12-C13 92°; hydrogen bond O1-H···N11 1.89 Å	9.44
5	H24-O1-C2-C3 -69°; O1-C2-C3-C4 -65°; C2-C3-C4-C5 84°; C9-C10-N11-C12 -151°; C10-N11-C12-C13 -68°; C12 on C13 equatorial; S16 on C15 axial; N20 on C19 axial	10.55

OCCc1ccnc2c1[C@@H](NC[C@@H]1O[C@@H](S)CC[C@H]1NO)CC2

conformer	shape	energy above the lowest (kcal/mol)
1	H24-O1-C2-C3 3°; O1-C2-C3-C4 65°; C2-C3-C4-C5 82°; C9-C10-N11-C12 162°; C10-N11-C12-C13 172°; hydrogen bond O1-H···N11 1.88 Å	0.00
2	H24-O1-C2-C3 80°; O1-C2-C3-C4 59°; C2-C3-C4-C5 27°; C9-C10-N11-C12 40°; C10-N11-C12-C13 -107°; hydrogen bond O21-H···O1 2.03 Å	2.44
3	H24-O1-C2-C3 73°; O1-C2-C3-C4 170°; C2-C3-C4-C5 87°; C9-C10-N11-C12 -172°; C10-N11-C12-C13 -162°; C12 on C13 axial; S16 on C15 equatorial; N20 on C19 axial	2.90
4	H24-O1-C2-C3 -61°; O1-C2-C3-C4 63°; C2-C3-C4-C5 -93°; C9-C10-N11-C12 -178°; C10-N11-C12-C13 173°; C12 on C13 axial; S16 on C15 equatorial; N20 on C19 axial	4.07
5	H24-O1-C2-C3 164°; O1-C2-C3-C4 167°; C2-C3-C4-C5 65°; C9-C10-N11-C12 -88°; C10-N11-C12-C13 -65°; hydrogen bond N20-H···O1 2.11 Å	4.39